## Acidities of CC(=O)OC(=O)CBr (calculated, gas phase, 298.15 K, ±0.5 kcal/mol)

ion formed: atom | deprotonation enthalpy (kcal/mol)
CC(=O)OC(=O)[CH-]Br: C | 343.7
[CH2-]C(=O)OC(=O)CBr: C | 347.9